## Calculated bond strengths of ON=Cc1nnns1 (isolated molecules, 298.15 K, machine-learned potential, ±1.9 kJ/mol)

bond: radicals formed; bond dissociation enthalpy (kJ/mol)
N-O: [OH] + [N]=Cc1nnns1; 277
O-H: [O]N=Cc1nnns1 + [H]; 354
C-H: ON=[C]c1nnns1 + [H]; 454
C-C: [CH]=NO + [c]1nnns1; 484